Relaxed molecules: calculated positions (Å); atoms in the order of the SMILES, hydrogens last

atom x y z
C1 0.719 1.708 -1.775
N2 0.083 1.733 -0.468
C3 -0.635 2.965 -0.225
C4 -0.599 0.578 -0.095
C5 -1.767 0.485 0.565
C6 -2.064 -0.935 0.962
C7 -1.090 -1.744 0.088
C8 0.056 -0.779 -0.250
C9 1.238 -0.891 0.709
C10 2.043 -2.140 0.491
O11 2.009 -2.841 -0.487
O12 2.861 -2.397 1.534
H13 1.341 2.594 -1.880
H14 1.359 0.834 -1.871
H15 -0.010 1.695 -2.594
H16 -0.898 3.033 0.829
H17 0.006 3.806 -0.479
H18 -1.557 3.034 -0.818
H19 -2.391 1.319 0.849
H20 -3.101 -1.219 0.786
H21 -1.873 -1.093 2.029
H22 -0.736 -2.656 0.566
H23 -1.592 -2.032 -0.835
H24 0.420 -0.962 -1.260
H25 0.902 -0.863 1.747
H26 1.915 -0.043 0.586
H27 3.358 -3.189 1.296

Bonds of each atom but hydrogen, with their lengths:
C1: N2 1.454, H13 1.088, H14 1.088, H15 1.097
N2: C1 1.454, C3 1.447, C4 1.392
C3: N2 1.447, H16 1.088, H17 1.088, H18 1.098
C4: N2 1.392, C5 1.345, C8 1.515
C5: C4 1.345, C6 1.504, H19 1.080
C6: C5 1.504, C7 1.539, H20 1.089, H21 1.095
C7: C6 1.539, C8 1.536, H22 1.089, H23 1.089
C8: C4 1.515, C7 1.536, C9 1.526, H24 1.089
C9: C8 1.526, C10 1.502, H25 1.091, H26 1.092
C10: C9 1.502, O11 1.204, O12 1.350
O11: C10 1.204
O12: C10 1.350, H27 0.965

Double bonds: C4=C5, C10=O11

SMILES: CN(C)C1=CCC[C@@H]1CC(=O)O

atom x y z
F1 0.020 1.165 -2.053
C2 0.053 1.472 -0.755
F3 1.317 1.401 -0.345
F4 -0.337 2.744 -0.631
C5 -0.886 0.574 0.007
O6 -0.658 0.443 1.400
C7 -0.534 -0.723 0.579
C8 0.818 -1.364 0.513
Cl9 0.897 -2.381 -0.948
H10 -1.915 0.749 -0.284
H11 -1.353 -1.425 0.685
H12 0.962 -2.018 1.368
H13 1.618 -0.638 0.465

Bonds of each atom but hydrogen, with their lengths:
F1: C2 1.334
C2: F1 1.334, F3 1.331, F4 1.336, C5 1.506
F3: C2 1.331
F4: C2 1.336
C5: C2 1.506, O6 1.418, C7 1.461, H10 1.084
O6: C5 1.418, C7 1.431
C7: C5 1.461, O6 1.431, C8 1.498, H11 1.084
C8: C7 1.498, Cl9 1.782, H12 1.086, H13 1.081
Cl9: C8 1.782

SMILES: FC(F)(F)[C@@H]1O[C@@H]1CCl